Calculated proton affinity by substituent (isolated molecules, 298.15 K, ±0.5 kcal/mol)

substituent	molecule	product	proton affinity (kcal/mol)
nitro	NC(O)C(=O)OC[N+](=O)[O-]	NC(O)C(=[OH+])OC[N+](=O)[O-]	190.0
chloro	NC(O)C(=O)OCCl	NC(O)C(=[OH+])OCCl	196.7
bromo	NC(O)C(=O)OCBr	NC(O)C(=[OH+])OCBr	197.4
methylsulfonyl	CS(=O)(=O)COC(=O)C(N)O	CS(=O)(=O)COC(=[OH+])C(N)O	197.5
ethynyl	C#CCOC(=O)C(N)O	C#CCOC(=[OH+])C(N)O	201.6
ethyl	CCCOC(=O)C(N)O	CCCOC(=[OH+])C(N)O	204.7
acetyl	CC(=O)COC(=O)C(N)O	CC(=O)COC(=[OH+])C(N)O	205.5
benzyl	NC(O)C(=O)OCCc1ccccc1	NC(O)C(=[OH+])OCCc1ccccc1	205.8

substituent	molecule	product	proton affinity (kcal/mol)
acetyl	CC(=O)c1cc(C)n[nH]1	CC(=O)c1cc(C)[nH+][nH]1	214.9
methoxycarbonyl	COC(=O)c1cc(C)n[nH]1	COC(=O)c1cc(C)[nH+][nH]1	216.0
hydroxy	Cc1cc(O)[nH]n1	Cc1cc(O)[nH][nH+]1	221.6
methylthio	CSc1cc(C)n[nH]1	CSc1cc(C)[nH+][nH]1	222.7
cyclopropyl	Cc1cc(C2CC2)[nH]n1	Cc1cc(C2CC2)[nH][nH+]1	225.7
benzyl	Cc1cc(Cc2ccccc2)[nH]n1	Cc1cc(Cc2ccccc2)[nH][nH+]1	227.2
amino	Cc1cc(N)[nH]n1	Cc1cc(N)[nH][nH+]1	227.3
aminomethyl	Cc1cc(CN)[nH]n1	Cc1cc(CN)[nH][nH+]1	227.3

substituent	molecule	product	proton affinity (kcal/mol)
nitro	CS(=O)(=O)C(O)C(=O)OC[N+](=O)[O-]	CS(=O)(=O)C(O)C(=[OH+])OC[N+](=O)[O-]	186.7
formyl	CS(=O)(=O)C(O)C(=O)OCC=O	CS(=O)(=O)C(O)C(=[OH+])OCC=O	196.4
methoxy	COCOC(=O)C(O)S(C)(=O)=O	COCOC(=[OH+])C(O)S(C)(=O)=O	196.9
ethyl	CCCOC(=O)C(O)S(C)(=O)=O	CCCOC(=[OH+])C(O)S(C)(=O)=O	198.4
acetyl	CC(=O)COC(=O)C(O)S(C)(=O)=O	CC(=O)COC(=[OH+])C(O)S(C)(=O)=O	199.1
hydroxymethyl	CS(=O)(=O)C(O)C(=O)OCCO	CS(=O)(=O)C(O)C(=[OH+])OCCO	199.8
cyclopropyl	CS(=O)(=O)C(O)C(=O)OCC1CC1	CS(=O)(=O)C(O)C(=[OH+])OCC1CC1	200.3
phenyl	CS(=O)(=O)C(O)C(=O)OCc1ccccc1	CS(=O)(=O)C(O)C(=[OH+])OCc1ccccc1	200.9